## Bond strengths (computed, gas phase, 298.15 K, some bonds left out, ±0.5 kcal/mol)

### C#CC(COC(C)=O)C(=O)NCCl

| bond | radicals formed | bond dissociation enthalpy (kcal/mol) |
| --- | --- | --- |
| C-C | C#C[CH]C(=O)NCCl + [CH2]OC(C)=O | 74.0 |
| C-O | C#CC([CH2])C(=O)NCCl + CC([O])=O | 89.2 |
| C-O | C#CC(C[O])C(=O)NCCl + C[C]=O (acetyl radical) | 99.8 |
| C-C | C#CC(CO[C]=O)C(=O)NCCl + [CH3] (methyl radical) | 94.3 |
| C-C | C#C[CH]COC(C)=O + O=[C]NCCl | 77.6 |
| C-N | C#CC([C]=O)COC(C)=O + [NH]CCl | 98.9 |
| C-N | C#CC(COC(C)=O)C([NH])=O + [CH2]Cl | 96.3 |
| C-Cl | C#CC(COC(C)=O)C(=O)N[CH2] + [Cl] (chlorine atom) | 77.8 |
| C-H | [C]#CC(COC(C)=O)C(=O)NCCl + [H] (hydrogen atom) | 133.4 |
| C-H | C#C[C](COC(C)=O)C(=O)NCCl + [H] (hydrogen atom) | 84.1 |
| C-H | C#CC([CH]OC(C)=O)C(=O)NCCl + [H] (hydrogen atom) | 100.2 |
| C-H | C#CC(COC([CH2])=O)C(=O)NCCl + [H] (hydrogen atom) | 99.1 |
| N-H | C#CC(COC(C)=O)C(=O)[N]CCl + [H] (hydrogen atom) | 111.5 |
| C-H | C#CC(COC(C)=O)C(=O)N[CH]Cl + [H] (hydrogen atom) | 96.5 |

### C#Cc1nc(CN)c[nH]1

| bond | radicals formed | bond dissociation enthalpy (kcal/mol) |
| --- | --- | --- |
| C-C | [C]#C + NCc1c[nH][c]n1 | 142.8 |
| C-C | C#Cc1n[c]c[nH]1 + [CH2]N | 102.2 |
| C-N | C#Cc1nc([CH2])c[nH]1 + [NH2] (amino radical) | 75.3 |
| C-H | [C]#Cc1nc(CN)c[nH]1 + [H] (hydrogen atom) | 127.1 |
| C-H | C#Cc1nc([CH]N)c[nH]1 + [H] (hydrogen atom) | 81.7 |
| N-H | C#Cc1nc(C[NH])c[nH]1 + [H] (hydrogen atom) | 100.3 |
| C-H | C#Cc1nc(CN)[c][nH]1 + [H] (hydrogen atom) | 120.3 |
| N-H | C#CC1=NC(CN)=C[N]1 + [H] (hydrogen atom) | 91.5 |

### N#CCc1cccc(CCO)c1

| bond | radicals formed | bond dissociation enthalpy (kcal/mol) |
| --- | --- | --- |
| C-C | [C]#N + [CH2]c1cccc(CCO)c1 | 106.9 |
| C-C | [CH2]C#N + OCCc1c[c]ccc1 | 94.6 |
| C-C | N#CCc1c[c]ccc1 + [CH2]CO | 103.7 |
| C-C | [CH2]c1cccc(CC#N)c1 + [CH2]O | 75.6 |
| C-O | [CH2]Cc1cccc(CC#N)c1 + [OH] (hydroxyl radical) | 95.5 |
| C-H | N#C[CH]c1cccc(CCO)c1 + [H] (hydrogen atom) | 81.7 |
| C-H | N#CCc1[c]ccc(CCO)c1 + [H] (hydrogen atom) | 113.3 |
| C-H | N#CCc1c[c]cc(CCO)c1 + [H] (hydrogen atom) | 112.9 |
| C-H | N#CCc1cc[c]c(CCO)c1 + [H] (hydrogen atom) | 113.0 |
| C-H | N#CCc1cccc([CH]CO)c1 + [H] (hydrogen atom) | 89.2 |
| C-H | N#CCc1cccc(C[CH]O)c1 + [H] (hydrogen atom) | 95.8 |
| O-H | N#CCc1cccc(CC[O])c1 + [H] (hydrogen atom) | 105.8 |
| C-H | N#CCc1[c]c(CCO)ccc1 + [H] (hydrogen atom) | 112.3 |

### Cc1ccc(O)c(B(O)O)c1

| bond | radicals formed | bond dissociation enthalpy (kcal/mol) |
| --- | --- | --- |
| C-C | [CH3] (methyl radical) + OB(O)c1c[c]ccc1O | 103.8 |
| C-O | Cc1cc[c]c(B(O)O)c1 + [OH] (hydroxyl radical) | 113.4 |
| C-B | Cc1c[c]c(O)cc1 + O[B]O | 122.4 |
| B-O | Cc1ccc(O)c([B]O)c1 + [OH] (hydroxyl radical) | 149.0 |
| C-H | [CH2]c1ccc(O)c(B(O)O)c1 + [H] (hydrogen atom) | 89.1 |
| C-H | Cc1[c]cc(O)c(B(O)O)c1 + [H] (hydrogen atom) | 112.1 |
| C-H | Cc1c[c]c(O)c(B(O)O)c1 + [H] (hydrogen atom) | 114.5 |
| O-H | Cc1ccc([O])c(B(O)O)c1 + [H] (hydrogen atom) | 83.7 |
| O-H | Cc1ccc(O)c(B([O])O)c1 + [H] (hydrogen atom) | 116.6 |
| C-H | Cc1[c]c(B(O)O)c(O)cc1 + [H] (hydrogen atom) | 109.8 |

### COc1cn[nH]c1

| bond | radicals formed | bond dissociation enthalpy (kcal/mol) |
| --- | --- | --- |
| C-O | [CH3] (methyl radical) + [O]c1cn[nH]c1 | 60.4 |
| C-O | C[O] (methoxy radical) + [c]1cn[nH]c1 | 103.9 |
| C-H | [CH2]Oc1cn[nH]c1 + [H] (hydrogen atom) | 97.6 |
| C-H | COc1[c]n[nH]c1 + [H] (hydrogen atom) | 117.8 |
| N-H | COC1=C[N]N=C1 + [H] (hydrogen atom) | 97.6 |
| C-H | COc1[c][nH]nc1 + [H] (hydrogen atom) | 120.1 |

### Cc1ccccc1CCCc1nnnc2ccccc12

| bond | radicals formed | bond dissociation enthalpy (kcal/mol) |
| --- | --- | --- |
| C-C | [CH3] (methyl radical) + [c]1ccccc1CCCc1nnnc2ccccc12 | 101.4 |
| C-C | Cc1[c]cccc1 + [CH2]CCc1nnnc2ccccc12 | 104.0 |
| C-C | [CH2]c1ccccc1C + [CH2]Cc1nnnc2ccccc12 | 78.8 |
| C-C | [CH2]Cc1ccccc1C + [CH2]c1nnnc2ccccc12 | 81.4 |
| C-H | [CH2]c1ccccc1CCCc1nnnc2ccccc12 + [H] (hydrogen atom) | 89.9 |
| C-H | Cc1[c]cccc1CCCc1nnnc2ccccc12 + [H] (hydrogen atom) | 111.5 |
| C-H | Cc1c[c]ccc1CCCc1nnnc2ccccc12 + [H] (hydrogen atom) | 111.6 |
| C-H | Cc1cc[c]cc1CCCc1nnnc2ccccc12 + [H] (hydrogen atom) | 113.0 |
| C-H | Cc1ccc[c]c1CCCc1nnnc2ccccc12 + [H] (hydrogen atom) | 110.2 |
| C-H | Cc1ccccc1[CH]CCc1nnnc2ccccc12 + [H] (hydrogen atom) | 87.2 |
| C-H | Cc1ccccc1C[CH]Cc1nnnc2ccccc12 + [H] (hydrogen atom) | 97.4 |
| C-H | Cc1ccccc1CC[CH]c1nnnc2ccccc12 + [H] (hydrogen atom) | 89.0 |
| C-H | Cc1ccccc1CCCc1nnnc2[c]cccc12 + [H] (hydrogen atom) | 114.3 |
| C-H | Cc1ccccc1CCCc1nnnc2c[c]ccc12 + [H] (hydrogen atom) | 112.2 |
| C-H | Cc1ccccc1CCCc1nnnc2cc[c]cc12 + [H] (hydrogen atom) | 113.1 |
| C-H | Cc1ccccc1CCCc1nnnc2ccc[c]c12 + [H] (hydrogen atom) | 110.9 |